Computed geometry (gas phase, Å, at the energy minimum)

22
C10H11N
C -1.4194 0.4205 -1.4219
C 0.0875 -1.8576 -0.9907
C 0.1391 -0.8100 -0.0881
H -1.5713 -2.8631 -3.6192
H 0.6853 -2.7446 -0.8232
H 2.5758 2.3804 1.9965
H -0.4997 -3.7188 -2.6841
H 2.8895 1.2506 3.3199
H -2.0124 1.3087 -1.5981
C 2.2242 2.0386 2.9666
C 0.1068 1.5130 1.7748
C -0.5851 1.4771 0.6580
C -0.6153 0.3505 -0.2847
N -0.7320 -2.8168 -3.0654
C -0.7262 -1.7822 -2.1258
C -1.4775 -0.6266 -2.3319
H 0.7716 -0.8872 0.7866
H -2.1070 -0.5465 -3.2087
H 2.2940 2.8650 3.6740
H -1.1894 2.3402 0.3981
C 0.8103 1.5363 2.8768
H 0.3511 1.1724 3.7907

Structure: CC=C=Cc1ccc(N)cc1

24
C11H12O
H -0.9815 1.8648 5.2976
H 1.1982 1.0215 4.1921
H 0.9945 1.7761 -1.8182
H 0.6296 1.4732 0.6137
C -0.7962 2.0007 4.2320
H -0.3165 -2.2414 -2.5069
C 0.3672 -0.2047 -2.3192
H 0.6163 -0.5761 -5.5290
C 0.6289 0.8385 -1.4245
C -0.0265 0.1091 2.8129
C 0.2117 1.0002 3.7394
C 0.4227 0.6619 -0.0718
H 0.9917 -1.8418 -4.3396
C -0.0502 -0.5574 0.4335
H -0.6512 -1.7472 2.1612
H -1.7381 1.8969 3.6995
H -0.4273 3.0169 4.0920
H -0.6846 -1.2762 -4.5421
C -0.3092 -1.5823 -0.4690
C 0.3642 -0.9745 -4.5522
O 0.6057 0.0688 -3.6298
C -0.1055 -1.4202 -1.8399
H -0.6756 -2.5326 -0.1022
C -0.2682 -0.7744 1.8706

Structure: CC=C=Cc1ccc(OC)cc1